Acidities (calculated, isolated molecules, 298.15 K, ±0.5 kcal/mol)

O=C1C=CC=CC1[N+](=O)[O-]:

ion formed: atom, deprotonation enthalpy (kcal/mol)
O=c1cccc[c-]1[N+](=O)[O-]: C, 311.4

N=C(CC(=O)O)OC[SiH3]:

N=C(CC(=O)[O-])OC[SiH3]: O, 333.1
N=C([CH-]C(=O)O)OC[SiH3]: C, 342.3

O=C(C=CCBr)Cc1ccccc1:

O=C(C=CCBr)[CH-]c1ccccc1: C, 340.1